Enthalpies of isomers, computed (isolated molecules, 298.15 K):

**C13H11ClN2 (±3 kJ/mol)**

isomer	enthalpy above the lowest of these (kJ/mol)
Clc1ccc(C/N=C/c2ccncc2)cc1	29.5
N=C(Cc1ccc(Cl)cc1)c1ccncc1	0.0

**C7H12O2S2 (±0.9 kJ/mol)**

isomer	enthalpy above the lowest of these (kJ/mol)
CS/C=C(/C1CC1)S(C)(=O)=O	13.7
CS/C=C(\C1CC1)S(C)(=O)=O	0.0

**C6H13NOS (±0.8 kJ/mol)**

isomer	enthalpy above the lowest of these (kJ/mol)
C/C(=C\[S@@](C)=O)N(C)C	0.0
C/C(=C/[S@@](C)=O)N(C)C	14.2

**C8H9ClS (±0.8 kJ/mol)**

isomer	enthalpy above the lowest of these (kJ/mol)
C=C[C@@H](C#CC)S/C=C\Cl	0.0
C=C[C@@H](C#CC)S/C=C/Cl	7.1

**C4H6FNO2 (±1.5 kJ/mol)**

isomer	enthalpy above the lowest of these (kJ/mol)
O=[N+]([O-])[C@@H]1C[C@H]1CF	352.3
O=C/C(CCF)=N/O	193.5
O=C1N[C@@H](CF)[C@H]1O	69.1
O=CCC(=O)NCF	0.0
CC(=O)O[N@@]1C[C@@H]1F	243.7
CC(=O)O[C@@H]1N[C@H]1F	96.5
NCC(=O)C(=O)CF	83.4
C/C=N/OC(=O)CF	170.2

**C11H9N3O2 (±1.1 kJ/mol)**

isomer	enthalpy above the lowest of these (kJ/mol)
N#CC[C@@H]1C(=O)NC(=O)[C@H]1c1ccncc1	0.0
N#CC[C@@H]1C(=O)NC(=O)[C@@H]1c1ccncc1	3.5